# Conformers, computed (gas phase, atoms numbered as in the SMILES, hydrogens last, from a machine-learned potential, ±0.4 kJ/mol)

## O=Cc1cc(/C=C\c2snnc2C(=O)Oc2ncon2)c[nH]1

| conformer | shape | energy above the lowest (kJ/mol) |
| --- | --- | --- |
| 1 | O1-C2-C3-C4 -180°; C4-C5-C6-C7 -99°; C6-C7-C8-S9 2°; N11-C12-C13-O14 -178°; C12-C13-O15-C16 175° | 0.00 |
| 2 | O1-C2-C3-C4 179°; C4-C5-C6-C7 78°; C6-C7-C8-S9 7°; N11-C12-C13-O14 -177°; C12-C13-O15-C16 -175° | 0.66 |
| 3 | O1-C2-C3-C4 -179°; C4-C5-C6-C7 -42°; C6-C7-C8-S9 -26°; N11-C12-C13-O14 179°; C12-C13-O15-C16 175° | 1.64 |
| 4 | O1-C2-C3-C4 -179°; C4-C5-C6-C7 15°; C6-C7-C8-S9 -129°; N11-C12-C13-O14 24°; C12-C13-O15-C16 -173° | 3.53 |
| 5 | O1-C2-C3-C4 -180°; C4-C5-C6-C7 -23°; C6-C7-C8-S9 -59°; N11-C12-C13-O14 -1°; C12-C13-O15-C16 175° | 7.81 |

## CCC[Si@](C)(CCl)c1nccnc1C[C@H]1CCCN1

| conformer | shape | energy above the lowest (kJ/mol) |
| --- | --- | --- |
| 1 | C1-C2-C3-Si4 -63°; C2-C3-Si4-C5 -46°; C3-Si4-C6-Cl7 179°; C3-Si4-C8-N9 -123°; N12-C13-C14-C15 -63° | 0.00 |
| 2 | C1-C2-C3-Si4 61°; C2-C3-Si4-C5 -92°; C3-Si4-C6-Cl7 -179°; C3-Si4-C8-N9 -116°; N12-C13-C14-C15 -84° | 4.18 |
| 3 | C1-C2-C3-Si4 -179°; C2-C3-Si4-C5 58°; C3-Si4-C6-Cl7 178°; C3-Si4-C8-N9 -110°; N12-C13-C14-C15 -85° | 5.13 |
| 4 | C1-C2-C3-Si4 -76°; C2-C3-Si4-C5 -176°; C3-Si4-C6-Cl7 55°; C3-Si4-C8-N9 -99°; N12-C13-C14-C15 -70° | 6.90 |
| 5 | C1-C2-C3-Si4 -180°; C2-C3-Si4-C5 172°; C3-Si4-C6-Cl7 57°; C3-Si4-C8-N9 79°; N12-C13-C14-C15 -101° | 7.10 |

## CCC[Si@](C)(CCl)c1nccnc1C[C@@H]1CCCN1

| conformer | shape | energy above the lowest (kJ/mol) |
| --- | --- | --- |
| 1 | C1-C2-C3-Si4 -177°; C2-C3-Si4-C5 67°; C3-Si4-C6-Cl7 -49°; C3-Si4-C8-N9 -53°; N12-C13-C14-C15 -90° | 0.00 |
| 2 | C1-C2-C3-Si4 179°; C2-C3-Si4-C5 -174°; C3-Si4-C6-Cl7 57°; C3-Si4-C8-N9 131°; N12-C13-C14-C15 8° | 1.37 |
| 3 | C1-C2-C3-Si4 -175°; C2-C3-Si4-C5 -38°; C3-Si4-C6-Cl7 -63°; C3-Si4-C8-N9 175°; N12-C13-C14-C15 -82° | 5.25 |
| 4 | C1-C2-C3-Si4 179°; C2-C3-Si4-C5 -69°; C3-Si4-C6-Cl7 -176°; C3-Si4-C8-N9 -123°; N12-C13-C14-C15 -49° | 5.84 |
| 5 | C1-C2-C3-Si4 -178°; C2-C3-Si4-C5 42°; C3-Si4-C6-Cl7 68°; C3-Si4-C8-N9 -59°; N12-C13-C14-C15 -88° | 6.39 |

## C=C[C@H](N/C=C\CC(C)=O)OC(C)=O

| conformer | shape | energy above the lowest (kJ/mol) |
| --- | --- | --- |
| 1 | C1-C2-C3-N4 -13°; C2-C3-N4-C5 168°; C3-N4-C5-C6 166°; C5-C6-C7-C8 -69°; C6-C7-C8-C9 -86°; hydrogen bond N4-H···O10 2.06 Å | 0.00 |
| 2 | C1-C2-C3-N4 -137°; C2-C3-N4-C5 171°; C3-N4-C5-C6 168°; C5-C6-C7-C8 -70°; C6-C7-C8-C9 -87°; hydrogen bond N4-H···O10 2.05 Å | 0.03 |
| 3 | C1-C2-C3-N4 126°; C2-C3-N4-C5 -58°; C3-N4-C5-C6 -148°; C5-C6-C7-C8 -71°; C6-C7-C8-C9 -83°; hydrogen bond N4-H···O10 2.23 Å | 0.13 |
| 4 | C1-C2-C3-N4 122°; C2-C3-N4-C5 164°; C3-N4-C5-C6 151°; C5-C6-C7-C8 69°; C6-C7-C8-C9 84°; hydrogen bond N4-H···O10 2.16 Å | 3.15 |
| 5 | C1-C2-C3-N4 -21°; C2-C3-N4-C5 -62°; C3-N4-C5-C6 -155°; C5-C6-C7-C8 -67°; C6-C7-C8-C9 -82°; hydrogen bond N4-H···O10 2.16 Å | 7.95 |